**Geometry, computed (gas phase, Å, at the energy minimum)**

30
C14H13NO2
C 0.9727 -1.5214 0.2286
H 1.2529 -0.7504 -3.0539
H -1.1242 0.6413 -1.4158
H 1.6357 2.5670 1.2254
C -0.9213 1.3645 -0.6375
C 1.5148 0.7211 -0.7712
N -2.7780 3.8099 1.4699
C -0.4012 3.1966 1.3968
C 1.1939 -0.7456 -0.9100
H 0.2951 -4.4983 -1.2164
H 1.7524 1.1284 -1.7561
H -0.2281 -4.5274 1.1901
C -1.6817 3.0176 0.9023
C -1.9628 2.1117 -0.1104
C 0.6289 2.4406 0.8512
C 0.5491 -3.4501 -1.1280
H 0.0418 -3.0968 2.1883
H 0.6796 -3.1491 -3.2458
O -3.8965 3.6446 1.0057
C 0.3853 1.5219 -0.1684
C 0.4509 -3.6980 1.3784
H -2.9761 2.0032 -0.4629
C 1.0875 -1.3416 -2.1625
O -2.5071 4.5889 2.3722
H 2.4058 0.8504 -0.1548
H 1.3979 -4.1161 1.7217
C 0.6531 -2.8729 0.1392
H -0.2277 3.9086 2.1877
C 0.7657 -2.6917 -2.2700
H 1.0417 -1.0568 1.2060

Structure: Cc1cccc(Cc2ccc([N+](=O)[O-])cc2)c1